Computed geometry and vibrations of CC(=O)[C@@](NN)(OC(=O)O[C@@H]1CCCNC1)c1ncon1, C11H17N5O5 (gas phase, Å, at the energy minimum)

Harmonic vibrations (cm^-1): 19, 41, 47, 52, 62, 78, 104, 112, 122, 139, 153, 173, 198, 241, 254, 268, 290, 302, 343, 360, 363, 379, 390, 408, 438, 458, 486, 521, 547, 600, 628, 630, 711, 738, 757, 765, 782, 823, 829, 879, 889, 902, 910, 933, 944, 957, 965, 975, 983, 990, 1021, 1030, 1052, 1054, 1090, 1112, 1125, 1148, 1150, 1176, 1179, 1198, 1204, 1244, 1255, 1298, 1307, 1311, 1333, 1338, 1347, 1350, 1383, 1389, 1393, 1397, 1400, 1414, 1468, 1484, 1484, 1493, 1494, 1501, 1506, 1512, 1525, 1590, 1682, 1787, 1824, 3023, 3030, 3039, 3040, 3062, 3070, 3081, 3096, 3100, 3107, 3145, 3166, 3281, 3474, 3510, 3536, 3578
Zero-point energy: 192.0 kcal/mol
Entropy at 298.15 K (vibrations below 60 cm^-1 counted as 60): 611.8 J/(mol K)
Rotational constants (GHz): 0.575, 0.197, 0.176

38
CC(=O)[C@@](NN)(OC(=O)O[C@@H]1CCCNC1)c1ncon1
C 1.171 -0.163 4.045
C 0.975 -0.240 2.562
O 1.815 -0.656 1.804
C -0.328 0.358 1.963
N -0.239 1.786 2.091
N 0.832 2.393 1.382
O -0.377 0.035 0.562
C -0.512 -1.282 0.281
O -0.715 -2.126 1.106
O -0.441 -1.538 -1.016
C -0.096 -0.491 -1.953
C -0.566 -0.961 -3.313
C -0.147 0.054 -4.373
C 1.357 0.307 -4.302
N 1.825 0.693 -2.974
C 1.411 -0.261 -1.955
C -1.614 -0.064 2.625
N -1.732 -0.786 3.787
C -3.015 -0.841 3.919
O -3.699 -0.220 2.961
N -2.743 0.308 2.093
H 0.672 -1.015 4.502
H 2.235 -0.201 4.256
H 0.720 0.739 4.455
H -1.107 2.204 1.781
H 1.640 2.414 1.988
H 1.068 1.845 0.562
H -0.617 0.424 -1.672
H -1.646 -1.104 -3.302
H -0.107 -1.930 -3.520
H -0.678 0.996 -4.210
H -0.423 -0.303 -5.366
H 1.652 1.082 -5.008
H 1.889 -0.605 -4.582
H 1.475 1.615 -2.744
H 1.901 -1.217 -2.156
H 1.750 0.074 -0.975
H -3.584 -1.324 4.695